Conformers (calculated, gas phase, atoms numbered as in the SMILES, hydrogens last, ±0.4 kJ/mol)

**NCN(C(=O)Nc1nnno1)[C@@]1([N+](=O)[O-])C[C@@H](S(N)(=O)=O)N[C@@H]1O**

conformer	shape	relative energy (kJ/mol)
1	H25-N1-C2-N3 -59°; N1-C2-N3-C4 -80°; C2-N3-C4-O5 -152°; N3-C4-N6-C7 -176°; C4-N6-C7-N8 -173°; hydrogen bond N6-H···N1 1.98 Å	0.0
2	H25-N1-C2-N3 -179°; N1-C2-N3-C4 60°; C2-N3-C4-O5 -179°; N3-C4-N6-C7 175°; C4-N6-C7-N8 156°; hydrogen bond N6-H···N1 1.94 Å	14.6
3	H25-N1-C2-N3 -173°; N1-C2-N3-C4 76°; C2-N3-C4-O5 153°; N3-C4-N6-C7 170°; C4-N6-C7-N8 -15°; hydrogen bond N1-H···O14 2.30 Å; hydrogen bond N6-H···N1 1.92 Å; hydrogen bond N19-H···O5 2.03 Å; hydrogen bond O24-H···O15 2.10 Å	30.1

**NCN(C(=O)Nc1nnno1)[C@@]1([N+](=O)[O-])C[C@@H](S(N)(=O)=O)N[C@H]1O**

conformer	shape	relative energy (kJ/mol)
1	H25-N1-C2-N3 75°; N1-C2-N3-C4 -87°; C2-N3-C4-O5 10°; N3-C4-N6-C7 -172°; C4-N6-C7-N8 -167°; hydrogen bond N6-H···O24 1.85 Å; hydrogen bond O24-H···O21 1.99 Å	0.0
2	H25-N1-C2-N3 -174°; N1-C2-N3-C4 71°; C2-N3-C4-O5 165°; N3-C4-N6-C7 180°; C4-N6-C7-N8 164°; hydrogen bond N6-H···N1 1.92 Å; hydrogen bond O24-H···O5 1.94 Å	8.0
3	H25-N1-C2-N3 70°; N1-C2-N3-C4 -87°; C2-N3-C4-O5 23°; N3-C4-N6-C7 -171°; C4-N6-C7-N8 -170°; hydrogen bond N6-H···O14 2.07 Å; hydrogen bond N19-H···O24 2.01 Å; hydrogen bond O24-H···N1 1.78 Å	11.8
4	H25-N1-C2-N3 158°; N1-C2-N3-C4 124°; C2-N3-C4-O5 26°; N3-C4-N6-C7 -172°; C4-N6-C7-N8 -158°; hydrogen bond N6-H···O14 2.01 Å	17.0
5	H25-N1-C2-N3 -172°; N1-C2-N3-C4 -88°; C2-N3-C4-O5 22°; N3-C4-N6-C7 -170°; C4-N6-C7-N8 13°; hydrogen bond N6-H···O15 2.04 Å; hydrogen bond O24-H···N1 1.84 Å	17.0

**NCN(C(=O)Nc1nnno1)[C@@]1([N+](=O)[O-])C[C@H](S(N)(=O)=O)N[C@H]1O**

conformer	shape	relative energy (kJ/mol)
1	H25-N1-C2-N3 -171°; N1-C2-N3-C4 81°; C2-N3-C4-O5 143°; N3-C4-N6-C7 173°; C4-N6-C7-N8 177°; hydrogen bond N6-H···N1 1.96 Å; hydrogen bond O24-H···O5 2.11 Å	0.0
2	H25-N1-C2-N3 -175°; N1-C2-N3-C4 48°; C2-N3-C4-O5 -170°; N3-C4-N6-C7 175°; C4-N6-C7-N8 153°; hydrogen bond N1-H···O14 2.29 Å; hydrogen bond N6-H···N1 1.88 Å	10.3
3	H25-N1-C2-N3 157°; N1-C2-N3-C4 124°; C2-N3-C4-O5 27°; N3-C4-N6-C7 -170°; C4-N6-C7-N8 -160°; hydrogen bond N6-H···O14 1.99 Å; hydrogen bond N22-H···O21 2.26 Å	14.2
4	H25-N1-C2-N3 177°; N1-C2-N3-C4 118°; C2-N3-C4-O5 -159°; N3-C4-N6-C7 56°; C4-N6-C7-N8 -27°	22.2

**NCN(C(=O)c1cc2nnncc2cc1S(N)(=O)=O)c1nnsn1**

conformer	shape	relative energy (kJ/mol)
1	H25-N1-C2-N3 66°; N1-C2-N3-C4 87°; C2-N3-C4-O5 0°; N3-C4-C6-C7 -73°; C14-C15-S16-N17 -107°; hydrogen bond N17-H···O5 2.08 Å	0.0
2	H25-N1-C2-N3 -80°; N1-C2-N3-C4 -84°; C2-N3-C4-O5 -16°; N3-C4-C6-C7 111°; C14-C15-S16-N17 137°; hydrogen bond N17-H···N1 1.97 Å	1.5
3	H25-N1-C2-N3 163°; N1-C2-N3-C4 -91°; C2-N3-C4-O5 -17°; N3-C4-C6-C7 115°; C14-C15-S16-N17 139°; hydrogen bond N17-H···N1 1.96 Å	2.2
4	H25-N1-C2-N3 61°; N1-C2-N3-C4 89°; C2-N3-C4-O5 4°; N3-C4-C6-C7 67°; C14-C15-S16-N17 103°; hydrogen bond N17-H···O5 2.19 Å	9.7
5	H25-N1-C2-N3 151°; N1-C2-N3-C4 94°; C2-N3-C4-O5 23°; N3-C4-C6-C7 -115°; C14-C15-S16-N17 110°; hydrogen bond N17-H···N1 2.02 Å	11.5

**NCN(C(=O)c1nc[nH]n1)c1ccc(NO)c(NO)c1**

conformer	shape	relative energy (kJ/mol)
1	H21-N1-C2-N3 -58°; N1-C2-N3-C4 -75°; C2-N3-C4-O5 0°; N3-C4-C6-N7 44°; C2-N3-C11-C12 -106°	0.0
2	H21-N1-C2-N3 -61°; N1-C2-N3-C4 75°; C2-N3-C4-O5 0°; N3-C4-C6-N7 132°; C2-N3-C11-C12 108°	1.8
3	H21-N1-C2-N3 57°; N1-C2-N3-C4 67°; C2-N3-C4-O5 3°; N3-C4-C6-N7 53°; C2-N3-C11-C12 62°	5.1
4	H21-N1-C2-N3 -73°; N1-C2-N3-C4 77°; C2-N3-C4-O5 4°; N3-C4-C6-N7 -107°; C2-N3-C11-C12 49°	9.9

**NCN(C(=O)c1nnc(Br)s1)[C@@H]1CCN[C@@H](NC(=O)O)C1**

conformer	shape	relative energy (kJ/mol)
1	H22-N1-C2-N3 55°; N1-C2-N3-C4 96°; C2-N3-C4-O5 165°; N3-C4-C6-N7 -19°; C2-N3-C12-C13 45°; N3 on C12 equatorial; N17 on C16 axial	0.0
2	H22-N1-C2-N3 -85°; N1-C2-N3-C4 98°; C2-N3-C4-O5 167°; N3-C4-C6-N7 -18°; C2-N3-C12-C13 40°; N3 on C12 equatorial; N17 on C16 axial	3.9
3	H22-N1-C2-N3 -83°; N1-C2-N3-C4 96°; C2-N3-C4-O5 176°; N3-C4-C6-N7 -26°; C2-N3-C12-C13 96°; N3 on C12 equatorial; N17 on C16 axial	20.9
4	H22-N1-C2-N3 97°; N1-C2-N3-C4 71°; C2-N3-C4-O5 -165°; N3-C4-C6-N7 -1°; C2-N3-C12-C13 -138°; N3 on C12 equatorial; N17 on C16 axial; hydrogen bond N1-H···O19 2.26 Å	27.5